Calculated geometry (isolated molecules, Å, at the energy minimum)

**ONc1csnn1, C2H3N3OS**

Rotational constants (GHz): 6.154, 1.593, 1.279

10
ONc1csnn1 C2H3N3OS
H -0.6223 1.7366 0.5409
C -0.1167 -0.2741 -0.1994
H 1.5491 -1.2937 0.1495
S -1.9203 0.9086 -1.3850
N -0.5227 -1.1027 -1.2007
C -0.7814 0.9210 -0.1396
N 0.8661 -0.7584 0.6717
O 1.5581 0.3293 1.2694
H 1.4701 0.1475 2.2081
N -1.4800 -0.6140 -1.9148

**ONc1n[nH]nc1Br, C2H3BrN4O**

Rotational constants (GHz): 2.013, 1.205, 0.779

11
ONc1n[nH]nc1Br C2H3BrN4O
O 2.2077 -0.6634 0.0378
H -2.1292 2.1474 -0.2753
N -0.4965 1.0817 -0.8783
H 2.3427 -1.5904 0.2504
H 1.4059 -0.2236 -1.6962
N 1.0928 -0.7096 -0.8645
Br -0.4932 -1.6974 2.0305
N -1.7042 0.5872 0.9610
C 0.0256 0.0002 -0.3102
N -1.5216 1.3710 -0.0890
C -0.7299 -0.3031 0.8337

**ONc1n[nH]nc1CC#CS, C5H6N4OS**

Rotational constants (GHz): 1.889, 0.510, 0.454

17
ONc1n[nH]nc1CC#CS C5H6N4OS
C 1.0175 0.0790 -0.5554
C -1.8210 -1.8710 0.1158
H -2.4919 -2.6131 2.1537
O -1.4876 1.5802 -0.1146
N 1.8313 1.6209 0.8365
H -0.3318 -0.2249 -2.1728
H 0.7449 -1.5738 -1.8327
C -0.9379 -1.4135 -0.5723
H -2.0767 0.8295 0.0154
N 2.3429 0.0379 -0.6799
H -0.4737 2.2966 1.4052
S -3.1236 -2.5202 0.9767
H 3.7421 1.1521 0.2920
C 0.1273 -0.8046 -1.3703
N -0.5368 1.4011 0.9378
N 2.7670 0.9567 0.1672
C 0.7080 1.0670 0.3976

**ONc1nc(B(O)O)ccc1Cl, C5H6BClN2O3**

Rotational constants (GHz): 1.670, 0.470, 0.374

18
ONc1nc(B(O)O)ccc1Cl C5H6BClN2O3
H 0.3709 -1.2253 -2.5524
C -0.7709 0.0039 -0.7129
B -1.2598 -0.3224 -2.1712
H 3.3663 -0.0458 2.3571
O 3.1708 0.1851 1.4453
N 2.2265 -0.8129 1.0548
H -2.5007 1.0839 -0.0601
H -1.5716 1.4449 2.2490
C 0.2441 0.4253 1.7888
N 0.4679 -0.4483 -0.4172
C -1.5234 0.7142 0.2131
C 0.9703 -0.2423 0.7919
H -2.6775 -0.1476 -3.4753
H 2.5804 -1.1880 0.1835
Cl 0.8555 0.5683 3.3945
C -1.0083 0.9248 1.4879
O -2.4869 0.1025 -2.5688
O -0.4534 -1.0203 -3.0079

**ONc1nc(/N=N/c2nscc2C(F)F)cc2ccccc12, C13H9F2N5OS**

Rotational constants (GHz): 0.507, 0.129, 0.104

31
ONc1nc(/N=N/c2nscc2C(F)F)cc2ccccc12 C13H9F2N5OS
C 1.8258 -4.2530 -0.3207
C 0.0578 0.2136 0.0063
H 2.5901 2.0714 0.4597
H 1.6960 -5.3127 -0.4881
N -0.8354 2.2596 0.2545
N -1.0716 1.0629 -0.0397
H -3.3244 0.7601 -1.1042
C 2.2982 -0.0979 0.3073
F -3.8688 0.5454 0.7939
H -1.1898 -1.4439 -0.4358
N 3.5286 0.4527 0.6139
N 1.2878 0.7271 0.2636
C 0.7445 -3.4080 -0.4016
C -3.3510 2.6692 -0.0646
H -5.2221 3.8089 -0.1809
F -5.1778 1.3854 -0.7323
S -3.2216 5.1388 0.3428
H 3.9404 -4.4258 0.0714
C 3.2825 -2.4023 0.2103
C 3.1017 -3.7496 -0.0077
C -3.8763 1.2945 -0.3386
H 4.2762 0.1424 0.0090
H -0.2407 -3.7917 -0.6286
C -0.1831 -1.1096 -0.2322
C -4.1582 3.7713 -0.0179
O 3.5335 1.8592 0.6079
H 4.2595 -2.0268 0.4810
C 0.9049 -2.0232 -0.1828
C -1.9968 3.0599 0.2033
N -1.7995 4.3435 0.4384
C 2.1896 -1.5212 0.1125

**ONc1nc2c([nH]1)CC[C@@H](CCCC1CSC1)O2, C12H19N3O2S**

Rotational constants (GHz): 0.536, 0.199, 0.156

37
ONc1nc2c([nH]1)CC[C@@H](CCCC1CSC1)O2 C12H19N3O2S
C 2.5749 1.4632 1.3579
H -1.7687 -1.4028 -1.3354
C 0.1651 1.3457 0.5748
H 0.9936 2.8845 1.8147
H 2.4930 1.0745 2.3763
H -4.0281 -1.8129 1.7846
H -5.1343 -2.2964 0.4764
O 0.4713 0.6184 -0.6261
C 2.6632 0.3745 0.3524
N 4.0807 -2.2393 -1.5720
H 5.8729 -2.6484 -1.1508
H -3.2412 0.5347 1.4410
N 3.7189 -0.4773 0.0316
H -0.8772 2.9506 -0.3581
N 2.0910 -0.9243 -1.4240
C 3.3095 -1.2029 -1.0318
H 4.6510 -0.4763 0.4009
H 1.5392 2.9170 0.1378
H 3.4505 2.1153 1.3307
C 1.3186 2.2604 0.9818
H -3.2938 -1.9623 -2.0685
C -1.1125 2.1175 0.3086
C -2.2218 1.2726 -0.3089
H -1.4466 2.5482 1.2564
C 1.6973 0.0534 -0.5494
H 3.8324 -2.3331 -2.5501
H -4.3968 -0.2817 -0.6775
H -3.0701 1.9203 -0.5425
C -2.7855 -1.7342 -1.1345
H -1.8551 -0.4395 0.9691
C -2.7022 0.1313 0.5784
O 5.4619 -1.8664 -1.5267
H 0.0105 0.6046 1.3684
S -2.8799 -3.1444 0.0347
H -1.8616 0.8710 -1.2565
C -3.5993 -0.8355 -0.1771
C -4.1209 -1.9799 0.7133